Calculated reaction enthalpies from bond strengths (isolated molecules, 298.15 K, bond dissociation enthalpies in kcal/mol, ±0.5 kcal/mol):

C#CC1CC=CC(=O)C1 + chlorine, ClCl -> C#CC1CC=CC(=O)C1Cl + hydrogen chloride, Cl: ΔH -26.9 kcal/mol
  broken: C-H in C#CC1CC=CC(=O)C1 94.2, Cl-Cl in chlorine, ClCl 57.8
  formed: C-Cl in C#CC1CC=CC(=O)C1Cl 75.9, H-Cl in hydrogen chloride, Cl 103.0